Vibrations, computed (gas phase, harmonic)

C1CNCC[C@@H]2CNC[C@@H]2C1, C9H18N2

Vibrational wavenumbers, cm⁻¹: 58, 130, 194, 208, 247, 266, 319, 353, 372, 398, 472, 487, 511, 616, 639, 723, 763, 818, 853, 864, 883, 901, 929, 954, 964, 992, 1018, 1033, 1046, 1065, 1073, 1120, 1125, 1152, 1166, 1177, 1208, 1214, 1261, 1268, 1271, 1295, 1306, 1315, 1332, 1347, 1355, 1356, 1382, 1388, 1398, 1407, 1410, 1423, 1464, 1478, 1478, 1487, 1496, 1503, 1507, 1508, 1513, 2944, 2987, 3009, 3012, 3018, 3022, 3023, 3031, 3045, 3055, 3056, 3059, 3068, 3081, 3099, 3104, 3498, 3562
Zero-point energy: 711 kJ/mol
Entropy at 298.15 K (vibrations below 60 cm^-1 counted as 60): 403.8 J/(mol K)
Rotational constants (GHz): 1.845, 0.872, 0.658

C1CNCC[C@@H]2CNC[C@H]2C1, C9H18N2

Vibrational wavenumbers, cm⁻¹: 68, 97, 169, 203, 250, 272, 292, 356, 373, 406, 440, 474, 503, 582, 661, 694, 779, 806, 855, 876, 879, 912, 934, 968, 992, 997, 1021, 1038, 1054, 1073, 1099, 1132, 1140, 1153, 1160, 1185, 1196, 1217, 1246, 1260, 1269, 1282, 1302, 1313, 1326, 1336, 1352, 1364, 1386, 1399, 1402, 1407, 1412, 1423, 1441, 1476, 1483, 1485, 1492, 1498, 1508, 1511, 1526, 2927, 2949, 2950, 2996, 3003, 3020, 3021, 3028, 3043, 3053, 3064, 3065, 3073, 3077, 3084, 3089, 3532, 3584
Zero-point energy: 710 kJ/mol
Entropy at 298.15 K (vibrations below 60 cm^-1 counted as 60): 407.4 J/(mol K)
Rotational constants (GHz): 1.714, 0.916, 0.662

C[C@@H](CCCl)OC(=O)CC(C)(C)C, C10H19ClO2

Vibrational wavenumbers, cm⁻¹: 22, 26, 50, 59, 94, 131, 172, 188, 226, 234, 242, 267, 278, 290, 307, 326, 371, 396, 406, 422, 446, 474, 519, 635, 692, 734, 804, 811, 877, 905, 929, 939, 954, 955, 966, 975, 994, 1038, 1059, 1070, 1102, 1136, 1156, 1170, 1205, 1233, 1271, 1274, 1283, 1320, 1326, 1350, 1364, 1399, 1404, 1408, 1414, 1423, 1434, 1470, 1479, 1486, 1490, 1492, 1493, 1497, 1510, 1512, 1515, 1523, 1786, 3024, 3026, 3032, 3036, 3043, 3057, 3091, 3100, 3101, 3102, 3104, 3104, 3104, 3109, 3116, 3124, 3129, 3139, 3162
Zero-point energy: 735 kJ/mol
Entropy at 298.15 K (vibrations below 60 cm^-1 counted as 60): 524.8 J/(mol K)
Rotational constants (GHz): 1.284, 0.311, 0.296